# Calculated enthalpies of isomers (gas phase, 298.15 K)

## C8H16N2OS (±0.5 kcal/mol)

| isomer | enthalpy above the lowest of these (kcal/mol) |
| --- | --- |
| CS[C@H]1N[C@@H]2OCCCC[C@@]21N | 36.0 |
| CC(=O)CNC(=S)NC(C)(C)C | 0.4 |
| CS[C@H](N)C(=O)NC1CCCC1 | 0.0 |
| CSC1CCN(NC(C)=O)CC1 | 21.4 |
| CS[C@H]1C[C@@H](/C=N/O)CCCN1 | 53.7 |

## C6H8S (±0.17 kcal/mol)

| isomer | enthalpy above the lowest of these (kcal/mol) |
| --- | --- |
| CC#C[C@H]1C[C@H]1S | 0.9 |
| CC#C[C@H]1C[C@@H]1S | 0.0 |

## C4H6O2S (±0.3 kcal/mol)

| isomer | enthalpy above the lowest of these (kcal/mol) |
| --- | --- |
| O=CCSCC=O | 24.5 |
| C[S@](=O)[C@@H]1CC1=O | 64.3 |
| CCC(=O)C(=O)S | 7.1 |
| O=CCCC(=O)S | 9.1 |
| COC(=S)CC=O | 26.0 |
| O=C1CC[C@H](S)O1 | 0.0 |
| O=CC(C=O)CS | 23.0 |

## C9H9BrN2O2 (±0.2 kcal/mol)

| isomer | enthalpy above the lowest of these (kcal/mol) |
| --- | --- |
| C/N=C(\Br)Cc1ccc([N+](=O)[O-])cc1 | 0.0 |
| C/N=C(/Br)Cc1ccc([N+](=O)[O-])cc1 | 6.5 |

## C10H14O4 (±0.2 kcal/mol)

| isomer | enthalpy above the lowest of these (kcal/mol) |
| --- | --- |
| C=C[C@H](CC(=O)O)O/C=C/CC(C)=O | 1.4 |
| C=C[C@H](CC(=O)O)O/C=C\CC(C)=O | 0.0 |

## C5H6FNO2 (±0.19 kcal/mol)

| isomer | enthalpy above the lowest of these (kcal/mol) |
| --- | --- |
| O=C1N[C@H]([C@H]2CO2)[C@H]1F | 0.1 |
| O=C1N[C@H]([C@@H]2CO2)[C@H]1F | 0.3 |
| O=C1N[C@H]([C@H]2CO2)[C@@H]1F | 0.0 |
| O=C1N[C@H]([C@@H]2CO2)[C@@H]1F | 0.3 |

## C9H9F2NO2 (±0.6 kcal/mol)

| isomer | enthalpy above the lowest of these (kcal/mol) |
| --- | --- |
| O=C(O)N(Cc1ccccc1)C(F)F | 0.0 |
| O=C(O)[C@H](Nc1ccccc1)C(F)F | 10.6 |
| O=C(O)[C@H](NC(F)F)c1ccccc1 | 5.4 |

## C10H12O3 (±0.2 kcal/mol)

| isomer | enthalpy above the lowest of these (kcal/mol) |
| --- | --- |
| C=C/C=C(\C(=O)OC)C(=O)C1CC1 | 0.4 |
| C=C/C=C(/C(=O)OC)C(=O)C1CC1 | 0.0 |